**Calculated isomers (gas phase, 298.15 K)**

C12H14O (±2 kJ/mol):

isomer	ΔH relative to the lowest isomer listed (kJ/mol)
O=C[C@@H]1CCC[C@H]1c1ccccc1	0
C=C(C)[C@@H]1O[C@@H]1Cc1ccccc1	129
C=CC[C@@H]1O[C@H]1c1ccc(C)cc1	133
C=CC[C@@H]1O[C@H]1Cc1ccccc1	143
C=CCOC/C=C/c1ccccc1	145
C=C(C)[C@@H]1C[C@H]1Oc1ccccc1	147
c1ccc([C@@H]2O[C@H]2C2CCC2)cc1	159
C=C[C@@H]1C[C@H]1c1ccc(OC)cc1	159
C=CC[C@@H]1C[C@H]1Oc1ccccc1	163
Cc1ccc([C@@H]2C[C@H]2[C@@H]2CO2)cc1	165
c1ccc(C[C@@H]2O[C@H]2C2CC2)cc1	167
c1ccc(C[C@@H]2C[C@H]2[C@@H]2CO2)cc1	175

C12H19F3N2O3 (±1.3 kJ/mol):

isomer	ΔH relative to the lowest isomer listed (kJ/mol)
C=C[C@@]1(C(F)(F)F)CCN[C@@H]1[C@@H]([C@H](O)C(=O)O)N(C)C	0
C=C[C@@]1(C(F)(F)F)CCN[C@H]1[C@@H]([C@@H](O)C(=O)O)N(C)C	1
C=C[C@@]1(C(F)(F)F)CCN[C@@H]1[C@H]([C@H](O)C(=O)O)N(C)C	5
C=C[C@@]1(C(F)(F)F)CCN[C@@H]1[C@H]([C@@H](O)C(=O)O)N(C)C	6

C8H13NO2S (±0.9 kJ/mol):

isomer	ΔH relative to the lowest isomer listed (kJ/mol)
CS[C@@H]1CC[C@@H](NC(C)=O)C1=O	0
CS[C@@H]1CC[C@H](NC(C)=O)C1=O	0

C13H15FO (±1 kJ/mol):

isomer	ΔH relative to the lowest isomer listed (kJ/mol)
CC(=O)[C@@H]1CC[C@H](c2ccc(F)cc2)C1	0
CC(=O)[C@@H]1CC[C@@H](c2ccc(F)cc2)C1	3

C14H18 (±1 kJ/mol):

isomer	ΔH relative to the lowest isomer listed (kJ/mol)
CC/C=C\[C@@H]1C[C@H]1Cc1ccccc1	0
CC/C=C/[C@@H]1C[C@H]1Cc1ccccc1	0
CC/C=C/[C@@H]1C[C@@H]1Cc1ccccc1	2
CC/C=C\[C@@H]1C[C@@H]1Cc1ccccc1	5

C6H14N2OS (±0.8 kJ/mol):

isomer	ΔH relative to the lowest isomer listed (kJ/mol)
CO/C(CCN)=N/CSC	0
CO/C(CCN)=N\CSC	15

C16H21N5O (±1.3 kJ/mol):

isomer	ΔH relative to the lowest isomer listed (kJ/mol)
N#C[C@@]1(C/C=C\[C@@H]2CCCCN2)CCc2nnncc2[C@@H]1O	0
N#C[C@@]1(C/C=C/[C@H]2CCCCN2)CCc2nnncc2[C@H]1O	6
N#C[C@@]1(C/C=C/[C@H]2CCCCN2)CCc2nnncc2[C@@H]1O	9
N#C[C@@]1(C/C=C/[C@@H]2CCCCN2)CCc2nnncc2[C@H]1O	11

C11H12O3 (±1 kJ/mol):

isomer	ΔH relative to the lowest isomer listed (kJ/mol)
COC(=O)[C@@H]1O[C@H]1c1ccc(C)cc1	0
COC(=O)[C@@H]1O[C@@H]1c1ccc(C)cc1	5